**Deprotonation enthalpies, computed (gas phase, 298.15 K, ±2 kJ/mol)**

O=C(O)CNc1cccc(F)c1:

ion formed,atom,deprotonation enthalpy (kJ/mol)
O=C([O-])CNc1cccc(F)c1,O,1382
O=C(O)C[N-]c1cccc(F)c1,N,1421
O=C(O)[CH-]Nc1cccc(F)c1,C,1487

CC(=O)Nc1cccc2cc(C)[nH]c12:

ion formed,atom,deprotonation enthalpy (kJ/mol)
CC(=O)Nc1cccc2cc(C)[n-]c12,N,1433
CC(=O)[N-]c1cccc2cc(C)[nH]c12,N,1437
[CH2-]C(=O)Nc1cccc2cc(C)[nH]c12,C,1505

CC(=O)OCCN(C)C:

ion formed,atom,deprotonation enthalpy (kJ/mol)
[CH2-]C(=O)OCCN(C)C,C,1552

Sc1cccc(Cl)c1:

ion formed,atom,deprotonation enthalpy (kJ/mol)
[S-]c1cccc(Cl)c1,S,1397

NC(=O)COC(=O)O:

ion formed,atom,deprotonation enthalpy (kJ/mol)
NC(=O)COC(=O)[O-],O,1368
[NH-]C(=O)COC(=O)O,N,1477
NC(=O)[CH-]OC(=O)O,C,1541